# Enthalpies of homolysis, calculated (gas phase, 298.15 K, machine-learned potential, ±0.5 kcal/mol)

## CC(=O)Nc1cccc(NC(=O)C[N+](=O)[O-])c1

{"bond": "C-N", "radicals_formed": "[CH2]C(=O)Nc1cccc(NC(C)=O)c1 + O=[N+][O-]", "enthalpy_of_homolysis_kcal_per_mol": 54.3}
{"bond": "C-N", "radicals_formed": "acetyl radical, C[C]=O + [NH]c1cccc(NC(=O)C[N+](=O)[O-])c1", "enthalpy_of_homolysis_kcal_per_mol": 84.0}
{"bond": "C-C", "radicals_formed": "CC(=O)Nc1cccc(N[C]=O)c1 + [CH2][N+](=O)[O-]", "enthalpy_of_homolysis_kcal_per_mol": 84.8}
{"bond": "C-N", "radicals_formed": "CC(=O)Nc1cccc([NH])c1 + O=[C]C[N+](=O)[O-]", "enthalpy_of_homolysis_kcal_per_mol": 87.4}
{"bond": "C-C", "radicals_formed": "methyl radical, [CH3] + O=[C]Nc1cccc(NC(=O)C[N+](=O)[O-])c1", "enthalpy_of_homolysis_kcal_per_mol": 88.1}
{"bond": "C-H", "radicals_formed": "CC(=O)Nc1cccc(NC(=O)[CH][N+](=O)[O-])c1 + hydrogen atom, [H]", "enthalpy_of_homolysis_kcal_per_mol": 95.2}
{"bond": "N-H", "radicals_formed": "CC(=O)Nc1cccc([N]C(=O)C[N+](=O)[O-])c1 + hydrogen atom, [H]", "enthalpy_of_homolysis_kcal_per_mol": 97.5}
{"bond": "N-H", "radicals_formed": "CC(=O)[N]c1cccc(NC(=O)C[N+](=O)[O-])c1 + hydrogen atom, [H]", "enthalpy_of_homolysis_kcal_per_mol": 97.6}
{"bond": "C-H", "radicals_formed": "[CH2]C(=O)Nc1cccc(NC(=O)C[N+](=O)[O-])c1 + hydrogen atom, [H]", "enthalpy_of_homolysis_kcal_per_mol": 97.9}
{"bond": "C-N", "radicals_formed": "CC([NH])=O + O=C(C[N+](=O)[O-])Nc1c[c]ccc1", "enthalpy_of_homolysis_kcal_per_mol": 110.5}
{"bond": "C-H", "radicals_formed": "CC(=O)Nc1c[c]cc(NC(=O)C[N+](=O)[O-])c1 + hydrogen atom, [H]", "enthalpy_of_homolysis_kcal_per_mol": 113.0}
{"bond": "C-H", "radicals_formed": "CC(=O)Nc1[c]c(NC(=O)C[N+](=O)[O-])ccc1 + hydrogen atom, [H]", "enthalpy_of_homolysis_kcal_per_mol": 113.6}
{"bond": "C-N", "radicals_formed": "CC(=O)Nc1c[c]ccc1 + [NH]C(=O)C[N+](=O)[O-]", "enthalpy_of_homolysis_kcal_per_mol": 113.8}
{"bond": "C-H", "radicals_formed": "CC(=O)Nc1[c]ccc(NC(=O)C[N+](=O)[O-])c1 + hydrogen atom, [H]", "enthalpy_of_homolysis_kcal_per_mol": 114.0}
{"bond": "C-H", "radicals_formed": "CC(=O)Nc1cc[c]c(NC(=O)C[N+](=O)[O-])c1 + hydrogen atom, [H]", "enthalpy_of_homolysis_kcal_per_mol": 114.3}

## CCC(=O)C1CS1

{"bond": "C-C", "radicals_formed": "methyl radical, [CH3] + [CH2]C(=O)C1CS1", "enthalpy_of_homolysis_kcal_per_mol": 83.9}
{"bond": "C-C", "radicals_formed": "ethyl radical, [CH2]C + O=[C]C1CS1", "enthalpy_of_homolysis_kcal_per_mol": 84.9}
{"bond": "C-C", "radicals_formed": "CC[C]=O + [CH]1CS1", "enthalpy_of_homolysis_kcal_per_mol": 85.5}
{"bond": "C-H", "radicals_formed": "C[CH]C(=O)C1CS1 + hydrogen atom, [H]", "enthalpy_of_homolysis_kcal_per_mol": 90.6}
{"bond": "C-H", "radicals_formed": "CCC(=O)[C]1CS1 + hydrogen atom, [H]", "enthalpy_of_homolysis_kcal_per_mol": 94.7}
{"bond": "C-H", "radicals_formed": "CCC(=O)C1[CH]S1 + hydrogen atom, [H]", "enthalpy_of_homolysis_kcal_per_mol": 100.8}
{"bond": "C-H", "radicals_formed": "[CH2]CC(=O)C1CS1 + hydrogen atom, [H]", "enthalpy_of_homolysis_kcal_per_mol": 101.7}

## O=C(CC(F)(F)F)NCCO

{"bond": "C-C", "radicals_formed": "[CH2]NC(=O)CC(F)(F)F + [CH2]O", "enthalpy_of_homolysis_kcal_per_mol": 82.2}
{"bond": "C-C", "radicals_formed": "O=[C]NCCO + [CH2]C(F)(F)F", "enthalpy_of_homolysis_kcal_per_mol": 88.7}
{"bond": "C-H", "radicals_formed": "O=C(CC(F)(F)F)NC[CH]O + hydrogen atom, [H]", "enthalpy_of_homolysis_kcal_per_mol": 93.0}
{"bond": "C-H", "radicals_formed": "O=C(CC(F)(F)F)N[CH]CO + hydrogen atom, [H]", "enthalpy_of_homolysis_kcal_per_mol": 94.2}
{"bond": "C-C", "radicals_formed": "[CH2]C(=O)NCCO + F[C](F)F", "enthalpy_of_homolysis_kcal_per_mol": 94.7}
{"bond": "C-O", "radicals_formed": "[CH2]CNC(=O)CC(F)(F)F + hydroxyl radical, [OH]", "enthalpy_of_homolysis_kcal_per_mol": 96.3}
{"bond": "C-N", "radicals_formed": "O=[C]CC(F)(F)F + [NH]CCO", "enthalpy_of_homolysis_kcal_per_mol": 98.1}
{"bond": "C-N", "radicals_formed": "[NH]C(=O)CC(F)(F)F + [CH2]CO", "enthalpy_of_homolysis_kcal_per_mol": 99.6}
{"bond": "C-H", "radicals_formed": "O=C([CH]C(F)(F)F)NCCO + hydrogen atom, [H]", "enthalpy_of_homolysis_kcal_per_mol": 100.3}
{"bond": "O-H", "radicals_formed": "[O]CCNC(=O)CC(F)(F)F + hydrogen atom, [H]", "enthalpy_of_homolysis_kcal_per_mol": 105.8}
{"bond": "N-H", "radicals_formed": "O=C(CC(F)(F)F)[N]CCO + hydrogen atom, [H]", "enthalpy_of_homolysis_kcal_per_mol": 108.7}
{"bond": "C-F", "radicals_formed": "O=C(C[C](F)F)NCCO + fluorine atom, [F]", "enthalpy_of_homolysis_kcal_per_mol": 127.0}